# Deprotonation enthalpies of CC1CCC(C(N)=O)C1 (computed, isolated molecules, 298.15 K, machine-learned potential, ±0.5 kcal/mol)

ion formed: atom, deprotonation enthalpy (kcal/mol)
CC1CCC(C([NH-])=O)C1: N, 359.7
CC1CC[C-](C(N)=O)C1: C, 374.6